Computed electron affinities of radicals (gas phase, 298.15 K, machine-learned potential, ±2 kJ/mol):

radical: anion; electron affinity (kJ/mol)
- CN(C)CC(N=O)c1ccc([NH])cc1: CN(C)CC(N=O)c1ccc([NH-])cc1; 191.5